Bonds broken and formed, calculated (gas phase, 298.15 K, bond dissociation enthalpies in kJ/mol, ±1.8 kJ/mol)

C1C2CC12 + OO (hydrogen peroxide) -> OC1C2CC12 + O (water): ΔH -272.9 kJ/mol
  broken: C-H in C1C2CC12 421.0, O-O in OO (hydrogen peroxide) 209.5
  formed: C-O in OC1C2CC12 407.0, H-O in O (water) 496.4